Calculated conformers of CC(=O)C[C@H]1C[C@@H]1/C=C/C=O (gas phase, atoms numbered as in the SMILES, hydrogens last, ±0.1 kcal/mol):

{"conformer": "1", "shape": "C1-C2-C4-C5 -170°; C2-C4-C5-C6 90°; C6-C7-C8-C9 147°; C8-C9-C10-O11 -180°", "energy_above_the_lowest_kcal_per_mol": 0.00}
{"conformer": "2", "shape": "C1-C2-C4-C5 -178°; C2-C4-C5-C6 -150°; C6-C7-C8-C9 8°; C8-C9-C10-O11 180°", "energy_above_the_lowest_kcal_per_mol": 1.05}
{"conformer": "3", "shape": "C1-C2-C4-C5 -74°; C2-C4-C5-C6 -142°; C6-C7-C8-C9 -28°; C8-C9-C10-O11 179°", "energy_above_the_lowest_kcal_per_mol": 1.56}
{"conformer": "4", "shape": "C1-C2-C4-C5 176°; C2-C4-C5-C6 -159°; C6-C7-C8-C9 -91°; C8-C9-C10-O11 -179°", "energy_above_the_lowest_kcal_per_mol": 1.65}
{"conformer": "5", "shape": "C1-C2-C4-C5 64°; C2-C4-C5-C6 75°; C6-C7-C8-C9 -32°; C8-C9-C10-O11 179°", "energy_above_the_lowest_kcal_per_mol": 1.93}